Conformers of CC(C)[C@@H]1C[C@@H](C=O)CC[C@H]1N(C)C, computed (isolated molecules, atoms numbered as in the SMILES, hydrogens last, ±0.4 kJ/mol):

conformer,shape,energy above the lowest (kJ/mol)
1,C1-C2-C4-C5 64°; C5-C6-C7-O8 135°; C10-C11-N12-C13 -71°; C2 on C4 equatorial; C7 on C6 axial; N12 on C11 equatorial,0.0
2,C1-C2-C4-C5 81°; C5-C6-C7-O8 -8°; C10-C11-N12-C13 53°; C2 on C4 equatorial; C7 on C6 axial; N12 on C11 equatorial,5.0
3,C1-C2-C4-C5 179°; C5-C6-C7-O8 -2°; C10-C11-N12-C13 -180°; C2 on C4 axial; C7 on C6 equatorial; N12 on C11 axial,9.9
4,C1-C2-C4-C5 -149°; C5-C6-C7-O8 -9°; C10-C11-N12-C13 -76°; C2 on C4 equatorial; C7 on C6 axial; N12 on C11 equatorial,13.1